# Dissociation curves, computed (isolated molecules, molecules kept rigid in the shapes that they have in contact, zero with the same shapes far apart, from a machine-learned potential, ±0.004 eV)

## phenol, Oc1ccccc1 and nitrogen, N#N, C···N

| distance (Å) | interaction energy (eV) |
| --- | --- |
| 3.03 | -0.025 |
| 3.23 | -0.061 |
| 3.43 | -0.070 |
| 3.63 | -0.066 |
| 3.83 | -0.058 |
| 4.13 | -0.045 |
| 4.43 | -0.034 |
| 4.93 | -0.020 |
| 5.43 | -0.012 |
| 6.43 | -0.005 |
| 7.43 | -0.002 |
| 9.43 | -0.001 |

## CC=C=CCl and toluene, Cc1ccccc1, C···C

| distance (Å) | interaction energy (eV) |
| --- | --- |
| 2.96 | -0.086 |
| 3.16 | -0.161 |
| 3.36 | -0.179 |
| 3.56 | -0.169 |
| 3.76 | -0.148 |
| 4.06 | -0.114 |
| 4.36 | -0.084 |
| 4.86 | -0.050 |
| 5.36 | -0.029 |
| 6.36 | -0.012 |
| 7.36 | -0.005 |
| 9.36 | -0.001 |